# Geometry (calculated, isolated molecules, Å, at the energy minimum)

38
C15H20N2O
C -1.689 2.845 -2.407
H -0.770 3.007 -1.871
C 3.042 -3.376 2.254
C -4.063 2.412 -3.809
H -1.268 -1.318 -0.089
C -2.262 3.858 -3.170
H -3.875 4.453 -4.460
H 2.356 -1.204 4.055
C 1.719 -2.719 1.962
C -2.315 1.599 -2.348
C -3.504 1.393 -3.054
C 0.712 -0.998 0.540
N -1.833 0.522 -1.589
H -0.018 -3.039 0.741
H 3.569 -3.888 1.462
C 0.943 -2.518 0.694
O 0.237 1.284 -0.944
H -2.368 -0.324 -1.671
C 2.803 -0.795 3.146
C 1.884 0.273 2.526
H 0.004 0.682 1.632
H -3.991 0.426 -3.009
H 1.467 -2.894 -0.185
H 3.146 -3.826 3.231
H -1.769 4.819 -3.211
H 1.558 -0.566 0.007
H 1.094 -2.685 2.845
H 3.754 -0.338 3.429
H 2.447 0.807 1.755
C 2.945 -1.880 2.121
C -0.614 0.415 -0.950
H 1.629 1.016 3.284
H -0.028 -0.789 2.585
H -4.983 2.233 -4.347
N -0.439 -0.800 -0.330
C 0.574 -0.216 1.872
H 3.349 -1.527 1.177
C -3.443 3.656 -3.873

Structure: O=C(Nc1ccccc1)N[C@H]1CCC[C@H]2C[C@@H]2C1

38
C15H20N2O
H 2.009 -0.155 0.321
H -2.168 -4.929 -3.011
H -2.950 -0.463 -1.049
H 0.979 3.181 1.623
H 1.351 -0.835 1.795
H 3.193 0.230 2.656
C -1.271 -1.274 1.303
N -2.014 -2.270 0.685
C -2.325 -3.945 -2.592
H 0.281 1.641 -0.930
H -1.668 -4.522 -0.629
C 2.511 2.482 0.265
C 1.544 0.105 1.276
H 4.293 1.623 1.104
C 1.112 2.891 0.586
H -0.950 2.334 0.129
H 1.923 1.383 2.956
O -1.114 -1.290 2.513
H -2.162 -3.054 1.296
H -0.263 0.984 2.000
C 2.015 3.837 -0.160
H -2.989 -3.081 -4.444
H -3.364 -0.843 -3.451
C -2.048 -3.722 -1.250
H 1.877 3.987 -1.222
C -2.252 -2.460 -0.688
C 0.066 1.934 0.103
H 2.551 1.797 -0.574
C -2.784 -2.909 -3.397
H -0.740 -0.480 -0.497
N -0.765 -0.305 0.493
H 2.328 4.717 0.383
C 0.138 0.705 1.024
H 3.544 2.839 2.122
C 2.512 0.923 2.159
C -2.988 -1.651 -2.840
C -2.742 -1.427 -1.490
C 3.331 2.019 1.434

Structure: O=C(Nc1ccccc1)N[C@H]1CCC[C@@H]2C[C@H]2C1

38
C15H20N2O
C -2.834 -0.051 -0.117
C -1.210 -2.578 0.981
H -4.241 -1.129 -1.353
C -2.439 -2.255 -1.306
C 4.308 3.255 -1.370
H -2.146 0.355 -0.865
H 2.242 2.629 1.838
H 4.879 3.418 -2.273
H -3.172 -4.096 -0.327
H -0.383 -2.986 -1.007
C 2.816 2.808 0.946
N 0.176 -0.650 0.426
H -0.513 -1.043 2.305
C -2.441 -3.734 -1.037
H -3.924 -1.878 0.193
H -1.804 0.796 1.570
H -2.850 -0.552 1.969
C 0.919 0.445 0.803
N 1.737 0.910 -0.206
H -2.134 -2.847 1.496
C -1.331 -2.876 -0.495
C 3.395 2.213 -1.320
C 4.486 4.083 -0.267
H 5.198 4.895 -0.301
O 0.871 0.925 1.920
H 3.259 1.574 -2.184
C -3.446 -1.352 -0.637
C -2.128 -0.189 1.231
H 1.774 0.357 -1.044
H -2.217 -4.413 -1.846
H 0.021 -0.777 -0.561
H 3.866 4.483 1.745
C -0.904 -1.109 1.290
H -3.621 0.697 -0.000
C 3.737 3.849 0.879
H -2.170 -1.957 -2.312
C 2.643 1.980 -0.165
H -0.421 -3.202 1.402

Structure: O=C(Nc1ccccc1)N[C@H]1CCC[C@@H]2C[C@@H]2C1

37
C14H18N2O3
N 1.222 -0.405 0.294
H 1.835 3.798 2.107
H 1.979 0.072 2.120
H -1.766 -2.109 3.354
O 0.359 -1.960 2.595
H 1.167 -1.885 -1.570
H -1.026 1.218 4.016
H 1.453 -1.359 0.520
C 0.280 2.706 3.135
O -1.674 -1.181 3.102
H -1.855 0.078 -2.415
C -1.520 -0.674 -3.109
H 0.801 2.298 0.430
C -0.069 1.268 3.498
C -0.417 -1.036 2.642
H -3.092 -0.325 -4.508
C 1.195 0.463 1.467
C 1.600 2.768 2.376
H -0.283 -3.361 -5.605
H -0.936 0.730 1.601
C 0.303 -0.253 -0.722
H -0.515 3.122 2.512
H 0.690 0.870 4.179
O -0.467 0.688 -0.803
H 0.330 3.311 4.040
H 2.508 1.911 0.604
H -2.321 -2.038 -6.121
C -1.777 -1.869 -5.203
C -0.123 0.385 2.242
C 0.060 -2.385 -3.735
H 0.950 -2.963 -3.516
C -2.206 -0.908 -4.296
C 1.547 1.906 1.120
H 2.406 2.418 3.029
N 0.373 -1.275 -1.645
C -0.636 -2.609 -4.913
C -0.374 -1.418 -2.825

Structure: O=C(Nc1ccccc1)N[C@H]1CCCC[C@@H]1C(=O)O

37
C14H20N2O
H 3.226 -1.540 0.588
C -3.761 -1.053 2.877
C -3.019 0.468 0.650
H -3.425 1.693 -0.971
H 0.662 -1.929 -1.792
C -2.540 -0.390 2.856
H 4.286 0.596 0.936
H 2.586 2.212 0.534
H 4.625 -1.400 -0.452
C 2.382 1.214 0.145
C 3.712 0.474 0.015
H 2.917 -2.452 -1.711
H -5.572 -1.448 1.794
N -2.676 1.254 -0.464
H 1.744 0.725 0.890
C -1.520 1.185 -1.233
N -0.565 0.318 -0.813
H 4.291 0.962 -0.774
H 1.037 2.250 -1.210
C 3.615 -1.017 -0.292
H 3.044 -0.842 -2.376
C 2.740 -1.399 -1.486
H -1.876 -0.450 3.707
H -1.249 0.941 1.767
H -4.048 -1.641 3.737
C 1.640 1.343 -1.185
H -4.902 -0.130 -0.183
H -0.770 -0.315 -0.062
C -4.246 -0.197 0.675
C -4.617 -0.942 1.787
C -2.174 0.382 1.759
H 0.471 0.257 -2.590
C 1.247 -1.207 -1.219
O -1.403 1.883 -2.227
C 0.699 0.186 -1.526
H 2.374 1.447 -1.988
H 1.065 -1.437 -0.164

Structure: O=C(Nc1ccccc1)NC1CCCCCC1

30
C11H15N3O
H -1.417 3.578 -0.076
N -0.238 -0.418 0.539
H -1.008 2.187 -1.984
H 1.750 1.406 0.436
C -0.119 -1.858 -1.354
H -0.075 -5.005 0.854
C -0.040 -4.257 -1.154
C -0.058 -3.111 -1.943
H -0.185 -2.777 1.907
C -0.132 -0.033 1.847
N -0.492 1.980 -1.140
H 1.987 3.139 0.644
C 0.844 2.581 -1.137
H 0.011 -5.235 -1.610
C -0.087 -4.124 0.228
C -0.151 -2.874 0.835
C 1.281 2.380 0.313
N -0.220 1.330 2.070
H -0.033 1.532 3.036
H -0.132 -0.966 -1.968
H 1.494 2.080 -1.851
H -0.023 -3.191 -3.021
H -2.025 1.957 0.325
C -0.165 -1.727 0.039
C -0.039 2.423 1.131
H -0.069 3.319 1.745
C -1.138 2.526 0.055
H -0.335 0.303 -0.175
O 0.000 -0.796 2.790
H 0.811 3.649 -1.384

Structure: O=C(Nc1ccccc1)N[C@H]1CCNC1